**Calculated deprotonation enthalpies (isolated molecules, 298.15 K, ±0.5 kcal/mol)**

OC1COCOC1

ion formed: atom, deprotonation enthalpy (kcal/mol)
[O-]C1COCOC1: O, 366.8

C=CCC=CC=CB(O)O

C=CCC=CC=CB([O-])O: O, 360.0

O=C(CS)Nc1cccc(Cc2ccccc2)c1

O=C(C[S-])Nc1cccc(Cc2ccccc2)c1: S, 333.8
O=C(CS)[N-]c1cccc(Cc2ccccc2)c1: N, 340.8
O=C([CH-]S)Nc1cccc(Cc2ccccc2)c1: C, 352.9

COCC(O)COP(=O)(OC)OC

COCC([O-])COP(=O)(OC)OC: O, 364.4